# Conformers (calculated, isolated molecules, atoms numbered as in the SMILES, hydrogens last, ±0.004 eV)

## CC(=O)N[C@H]1CC[C@@H]([C@H](O)c2nnno2)CCN[C@@H]1S

conformer: shape | energy above the lowest (eV)
1: C1-C2-N4-C5 173°; C2-N4-C5-C6 81°; C7-C8-C9-O10 -60°; C8-C9-O10-H32 -51°; C8-C9-C11-N12 -113° | 0.000
2: C1-C2-N4-C5 -178°; C2-N4-C5-C6 -68°; C7-C8-C9-O10 62°; C8-C9-O10-H32 -57°; C8-C9-C11-N12 -52° | 0.067
3: C1-C2-N4-C5 -176°; C2-N4-C5-C6 -69°; C7-C8-C9-O10 -59°; C8-C9-O10-H32 -57°; C8-C9-C11-N12 -115° | 0.081
4: C1-C2-N4-C5 173°; C2-N4-C5-C6 76°; C7-C8-C9-O10 -56°; C8-C9-O10-H32 -65°; C8-C9-C11-N12 65° | 0.097
5: C1-C2-N4-C5 177°; C2-N4-C5-C6 80°; C7-C8-C9-O10 64°; C8-C9-O10-H32 -142°; C8-C9-C11-N12 129°; hydrogen bond O10-H···N12 2.20 Å | 0.131

## CC(=O)CNC(=O)NCF

1: C1-C2-C4-N5 175°; C2-C4-N5-C6 163°; C4-N5-C6-O7 8°; N5-C6-N8-C9 166°; C6-N8-C9-F10 -84° | 0.000
2: C1-C2-C4-N5 -174°; C2-C4-N5-C6 -164°; C4-N5-C6-O7 -6°; N5-C6-N8-C9 -4°; C6-N8-C9-F10 -72° | 0.020
3: C1-C2-C4-N5 159°; C2-C4-N5-C6 -71°; C4-N5-C6-O7 -8°; N5-C6-N8-C9 3°; C6-N8-C9-F10 -73° | 0.054
4: C1-C2-C4-N5 172°; C2-C4-N5-C6 -86°; C4-N5-C6-O7 -24°; N5-C6-N8-C9 -21°; C6-N8-C9-F10 81° | 0.090
5: C1-C2-C4-N5 -155°; C2-C4-N5-C6 -87°; C4-N5-C6-O7 -146°; N5-C6-N8-C9 173°; C6-N8-C9-F10 -80°; hydrogen bond N8-H···O3 1.98 Å | 0.164